## Conformers (computed, isolated molecules, atoms numbered as in the SMILES, hydrogens last, ±0.1 kcal/mol)

### CS/C=C\C(=O)OCO

{"conformer": "1", "shape": "C1-S2-C3-C4 180°; C3-C4-C5-O6 0°; C4-C5-O7-C8 178°; C5-O7-C8-O9 68°; O7-C8-O9-H17 -72°; hydrogen bond O9-H···O6 2.19 Å", "energy_above_the_lowest_kcal_per_mol": 0.00}
{"conformer": "2", "shape": "C1-S2-C3-C4 -179°; C3-C4-C5-O6 179°; C4-C5-O7-C8 177°; C5-O7-C8-O9 68°; O7-C8-O9-H17 -72°; hydrogen bond O9-H···O6 2.19 Å", "energy_above_the_lowest_kcal_per_mol": 1.44}
{"conformer": "3", "shape": "C1-S2-C3-C4 -180°; C3-C4-C5-O6 0°; C4-C5-O7-C8 180°; C5-O7-C8-O9 176°; O7-C8-O9-H17 69°", "energy_above_the_lowest_kcal_per_mol": 3.88}
{"conformer": "4", "shape": "C1-S2-C3-C4 22°; C3-C4-C5-O6 19°; C4-C5-O7-C8 -174°; C5-O7-C8-O9 -68°; O7-C8-O9-H17 73°; hydrogen bond O9-H···O6 2.20 Å", "energy_above_the_lowest_kcal_per_mol": 4.01}

### CS/C=C/C(=O)OCOC(C)=O

{"conformer": "1", "shape": "C1-S2-C3-C4 180°; C3-C4-C5-O6 1°; C4-C5-O7-C8 -179°; C5-O7-C8-O9 85°; O7-C8-O9-C10 82°", "energy_above_the_lowest_kcal_per_mol": 0.00}
{"conformer": "2", "shape": "C1-S2-C3-C4 178°; C3-C4-C5-O6 177°; C4-C5-O7-C8 175°; C5-O7-C8-O9 -83°; O7-C8-O9-C10 -78°", "energy_above_the_lowest_kcal_per_mol": 0.17}
{"conformer": "3", "shape": "C1-S2-C3-C4 179°; C3-C4-C5-O6 178°; C4-C5-O7-C8 177°; C5-O7-C8-O9 -82°; O7-C8-O9-C10 -80°", "energy_above_the_lowest_kcal_per_mol": 0.19}
{"conformer": "4", "shape": "C1-S2-C3-C4 180°; C3-C4-C5-O6 0°; C4-C5-O7-C8 -179°; C5-O7-C8-O9 82°; O7-C8-O9-C10 -179°", "energy_above_the_lowest_kcal_per_mol": 0.84}
{"conformer": "5", "shape": "C1-S2-C3-C4 179°; C3-C4-C5-O6 -1°; C4-C5-O7-C8 178°; C5-O7-C8-O9 178°; O7-C8-O9-C10 82°", "energy_above_the_lowest_kcal_per_mol": 0.92}

### CS/C=C\C(=O)OCOC(C)=O

{"conformer": "1", "shape": "C1-S2-C3-C4 -180°; C3-C4-C5-O6 0°; C4-C5-O7-C8 178°; C5-O7-C8-O9 -81°; O7-C8-O9-C10 177°", "energy_above_the_lowest_kcal_per_mol": 0.00}
{"conformer": "2", "shape": "C1-S2-C3-C4 179°; C3-C4-C5-O6 1°; C4-C5-O7-C8 -179°; C5-O7-C8-O9 -178°; O7-C8-O9-C10 -82°", "energy_above_the_lowest_kcal_per_mol": 0.16}
{"conformer": "3", "shape": "C1-S2-C3-C4 178°; C3-C4-C5-O6 -175°; C4-C5-O7-C8 -171°; C5-O7-C8-O9 156°; O7-C8-O9-C10 -78°", "energy_above_the_lowest_kcal_per_mol": 1.49}
{"conformer": "4", "shape": "C1-S2-C3-C4 -179°; C3-C4-C5-O6 179°; C4-C5-O7-C8 -179°; C5-O7-C8-O9 81°; O7-C8-O9-C10 -176°", "energy_above_the_lowest_kcal_per_mol": 1.54}
{"conformer": "5", "shape": "C1-S2-C3-C4 180°; C3-C4-C5-O6 0°; C4-C5-O7-C8 180°; C5-O7-C8-O9 -180°; O7-C8-O9-C10 180°", "energy_above_the_lowest_kcal_per_mol": 1.68}

### CS/C=C/C(=O)OCS

{"conformer": "1", "shape": "C1-S2-C3-C4 -176°; C3-C4-C5-O6 1°; C4-C5-O7-C8 -180°; C5-O7-C8-S9 78°; O7-C8-S9-H17 -78°", "energy_above_the_lowest_kcal_per_mol": 0.00}
{"conformer": "2", "shape": "C1-S2-C3-C4 -179°; C3-C4-C5-O6 178°; C4-C5-O7-C8 179°; C5-O7-C8-S9 -78°; O7-C8-S9-H17 79°", "energy_above_the_lowest_kcal_per_mol": 0.73}
{"conformer": "3", "shape": "C1-S2-C3-C4 179°; C3-C4-C5-O6 0°; C4-C5-O7-C8 179°; C5-O7-C8-S9 174°; O7-C8-S9-H17 72°", "energy_above_the_lowest_kcal_per_mol": 2.31}
{"conformer": "4", "shape": "C1-S2-C3-C4 -175°; C3-C4-C5-O6 -177°; C4-C5-O7-C8 -179°; C5-O7-C8-S9 179°; O7-C8-S9-H17 75°", "energy_above_the_lowest_kcal_per_mol": 2.89}